# Conformers (calculated, gas phase, atoms numbered as in the SMILES, hydrogens last, from a machine-learned potential, ±0.1 kcal/mol)

## OC/C=C\c1cccc(CF)c1

| conformer | shape | ΔE (kcal/mol) |
| --- | --- | --- |
| 1 | H13-O1-C2-C3 -52°; O1-C2-C3-C4 -89°; C3-C4-C5-C6 -147°; C8-C9-C10-F11 7° | 0.00 |
| 2 | H13-O1-C2-C3 61°; O1-C2-C3-C4 -138°; C3-C4-C5-C6 -38°; C8-C9-C10-F11 179° | 0.13 |
| 3 | H13-O1-C2-C3 -166°; O1-C2-C3-C4 -96°; C3-C4-C5-C6 -143°; C8-C9-C10-F11 18° | 0.57 |
| 4 | H13-O1-C2-C3 44°; O1-C2-C3-C4 -108°; C3-C4-C5-C6 40°; C8-C9-C10-F11 -5° | 0.96 |

## OC/C=C/c1cccc(OC(F)(F)F)c1

| conformer | shape | ΔE (kcal/mol) |
| --- | --- | --- |
| 1 | H16-O1-C2-C3 55°; O1-C2-C3-C4 -120°; C3-C4-C5-C6 -169°; C8-C9-O10-C11 -174°; C9-O10-C11-F12 58° | 0.00 |
| 2 | H16-O1-C2-C3 57°; O1-C2-C3-C4 -121°; C3-C4-C5-C6 6°; C8-C9-O10-C11 -2°; C9-O10-C11-F12 -60° | 0.06 |
| 3 | H16-O1-C2-C3 56°; O1-C2-C3-C4 -120°; C3-C4-C5-C6 -170°; C8-C9-O10-C11 -2°; C9-O10-C11-F12 -60° | 0.07 |
| 4 | H16-O1-C2-C3 -57°; O1-C2-C3-C4 122°; C3-C4-C5-C6 -12°; C8-C9-O10-C11 173°; C9-O10-C11-F12 -57° | 0.13 |
| 5 | H16-O1-C2-C3 -57°; O1-C2-C3-C4 120°; C3-C4-C5-C6 10°; C8-C9-O10-C11 -174°; C9-O10-C11-F12 58° | 0.16 |

## OC/C=C/c1cccc([SiH3])c1

| conformer | shape | ΔE (kcal/mol) |
| --- | --- | --- |
| 1 | H12-O1-C2-C3 55°; O1-C2-C3-C4 -120°; C3-C4-C5-C6 5° | 0.00 |
| 2 | H12-O1-C2-C3 -56°; O1-C2-C3-C4 119°; C3-C4-C5-C6 9° | 0.02 |
| 3 | H12-O1-C2-C3 54°; O1-C2-C3-C4 -121°; C3-C4-C5-C6 -171° | 0.06 |
| 4 | H12-O1-C2-C3 54°; O1-C2-C3-C4 -120°; C3-C4-C5-C6 -170° | 0.10 |
| 5 | H12-O1-C2-C3 179°; O1-C2-C3-C4 0°; C3-C4-C5-C6 -6° | 0.90 |

## OC/C=C\c1cccc([SiH3])c1

| conformer | shape | ΔE (kcal/mol) |
| --- | --- | --- |
| 1 | H12-O1-C2-C3 -61°; O1-C2-C3-C4 138°; C3-C4-C5-C6 -143° | 0.00 |
| 2 | H12-O1-C2-C3 62°; O1-C2-C3-C4 -138°; C3-C4-C5-C6 143° | 0.00 |
| 3 | H12-O1-C2-C3 52°; O1-C2-C3-C4 89°; C3-C4-C5-C6 147° | 0.21 |
| 4 | H12-O1-C2-C3 -170°; O1-C2-C3-C4 -97°; C3-C4-C5-C6 -143° | 0.56 |
| 5 | H12-O1-C2-C3 45°; O1-C2-C3-C4 -108°; C3-C4-C5-C6 41° | 0.80 |

## OCC/C=C/c1cccc(C2CC2)c1

| conformer | shape | ΔE (kcal/mol) |
| --- | --- | --- |
| 1 | H15-O1-C2-C3 51°; O1-C2-C3-C4 -64°; C2-C3-C4-C5 105°; C4-C5-C6-C7 -173°; C9-C10-C11-C12 139° | 0.00 |
| 2 | H15-O1-C2-C3 -50°; O1-C2-C3-C4 63°; C2-C3-C4-C5 -107°; C4-C5-C6-C7 10°; C9-C10-C11-C12 -50° | 0.04 |
| 3 | H15-O1-C2-C3 -51°; O1-C2-C3-C4 64°; C2-C3-C4-C5 -105°; C4-C5-C6-C7 -4°; C9-C10-C11-C12 121° | 0.05 |
| 4 | H15-O1-C2-C3 177°; O1-C2-C3-C4 -63°; C2-C3-C4-C5 -120°; C4-C5-C6-C7 -6°; C9-C10-C11-C12 -59° | 1.36 |
| 5 | H15-O1-C2-C3 51°; O1-C2-C3-C4 -65°; C2-C3-C4-C5 -16°; C4-C5-C6-C7 -23°; C9-C10-C11-C12 129° | 1.66 |

## OCC/C=C\c1cccc(C2CC2)c1

| conformer | shape | ΔE (kcal/mol) |
| --- | --- | --- |
| 1 | H15-O1-C2-C3 -58°; O1-C2-C3-C4 62°; C2-C3-C4-C5 -110°; C4-C5-C6-C7 -143°; C9-C10-C11-C12 144° | 0.00 |
| 2 | H15-O1-C2-C3 -57°; O1-C2-C3-C4 62°; C2-C3-C4-C5 -112°; C4-C5-C6-C7 -141°; C9-C10-C11-C12 -37° | 1.64 |
| 3 | H15-O1-C2-C3 -47°; O1-C2-C3-C4 66°; C2-C3-C4-C5 -118°; C4-C5-C6-C7 139°; C9-C10-C11-C12 -66° | 2.37 |
| 4 | H15-O1-C2-C3 -47°; O1-C2-C3-C4 65°; C2-C3-C4-C5 -119°; C4-C5-C6-C7 -44°; C9-C10-C11-C12 126° | 2.49 |
| 5 | H15-O1-C2-C3 -47°; O1-C2-C3-C4 66°; C2-C3-C4-C5 -117°; C4-C5-C6-C7 -44°; C9-C10-C11-C12 -58° | 2.52 |